Effects of one substituent, computed (gas phase, 298.15 K, machine-learned potential, ±2 kJ/mol)

Bond dissociation enthalpy:

{"substituent": "vinyl", "molecule": "C=CCC(=O)N(C)CNC(C)=O", "product": "C=C[CH]C(=O)N(C)CNC(C)=O + [H]", "bond_dissociation_enthalpy_kj_per_mol": 343}
{"substituent": "dimethylamino", "molecule": "CC(=O)NCN(C)C(=O)CN(C)C", "product": "CC(=O)NCN(C)C(=O)[CH]N(C)C + [H]", "bond_dissociation_enthalpy_kj_per_mol": 350}
{"substituent": "mercapto", "molecule": "CC(=O)NCN(C)C(=O)CS", "product": "CC(=O)NCN(C)C(=O)[CH]S + [H]", "bond_dissociation_enthalpy_kj_per_mol": 351}
{"substituent": "hydroxy", "molecule": "CC(=O)NCN(C)C(=O)CO", "product": "CC(=O)NCN(C)C(=O)[CH]O + [H]", "bond_dissociation_enthalpy_kj_per_mol": 355}
{"substituent": "acetamido", "molecule": "CC(=O)NCC(=O)N(C)CNC(C)=O", "product": "CC(=O)N[CH]C(=O)N(C)CNC(C)=O + [H]", "bond_dissociation_enthalpy_kj_per_mol": 355}
{"substituent": "phenyl", "molecule": "CC(=O)NCN(C)C(=O)Cc1ccccc1", "product": "CC(=O)NCN(C)C(=O)[CH]c1ccccc1 + [H]", "bond_dissociation_enthalpy_kj_per_mol": 361}
{"substituent": "ethynyl", "molecule": "C#CCC(=O)N(C)CNC(C)=O", "product": "C#C[CH]C(=O)N(C)CNC(C)=O + [H]", "bond_dissociation_enthalpy_kj_per_mol": 365}
{"substituent": "methoxy", "molecule": "COCC(=O)N(C)CNC(C)=O", "product": "CO[CH]C(=O)N(C)CNC(C)=O + [H]", "bond_dissociation_enthalpy_kj_per_mol": 373}
{"substituent": "cyclopropyl", "molecule": "CC(=O)NCN(C)C(=O)CC1CC1", "product": "CC(=O)NCN(C)C(=O)[CH]C1CC1 + [H]", "bond_dissociation_enthalpy_kj_per_mol": 378}
{"substituent": "formyl", "molecule": "CC(=O)NCN(C)C(=O)CC=O", "product": "CC(=O)NCN(C)C(=O)[CH]C=O + [H]", "bond_dissociation_enthalpy_kj_per_mol": 382}
{"substituent": "carboxy", "molecule": "CC(=O)NCN(C)C(=O)CC(=O)O", "product": "CC(=O)NCN(C)C(=O)[CH]C(=O)O + [H]", "bond_dissociation_enthalpy_kj_per_mol": 383}
{"substituent": "chloro", "molecule": "CC(=O)NCN(C)C(=O)CCl", "product": "CC(=O)NCN(C)C(=O)[CH]Cl + [H]", "bond_dissociation_enthalpy_kj_per_mol": 390}
{"substituent": "methyl", "molecule": "CCC(=O)N(C)CNC(C)=O", "product": "C[CH]C(=O)N(C)CNC(C)=O + [H]", "bond_dissociation_enthalpy_kj_per_mol": 392}
{"substituent": "ethyl", "molecule": "CCCC(=O)N(C)CNC(C)=O", "product": "CC[CH]C(=O)N(C)CNC(C)=O + [H]", "bond_dissociation_enthalpy_kj_per_mol": 394}
{"substituent": "tert-butyl", "molecule": "CC(=O)NCN(C)C(=O)CC(C)(C)C", "product": "CC(=O)NCN(C)C(=O)[CH]C(C)(C)C + [H]", "bond_dissociation_enthalpy_kj_per_mol": 396}
{"substituent": "bromo", "molecule": "CC(=O)NCN(C)C(=O)CBr", "product": "CC(=O)NCN(C)C(=O)[CH]Br + [H]", "bond_dissociation_enthalpy_kj_per_mol": 396}
{"substituent": "acetyl", "molecule": "CC(=O)CC(=O)N(C)CNC(C)=O", "product": "CC(=O)[CH]C(=O)N(C)CNC(C)=O + [H]", "bond_dissociation_enthalpy_kj_per_mol": 397}
{"substituent": "methoxycarbonyl", "molecule": "COC(=O)CC(=O)N(C)CNC(C)=O", "product": "COC(=O)[CH]C(=O)N(C)CNC(C)=O + [H]", "bond_dissociation_enthalpy_kj_per_mol": 400}
{"substituent": "benzyl", "molecule": "CC(=O)NCN(C)C(=O)CCc1ccccc1", "product": "CC(=O)NCN(C)C(=O)[CH]Cc1ccccc1 + [H]", "bond_dissociation_enthalpy_kj_per_mol": 401}
{"substituent": "H", "molecule": "CC(=O)NCN(C)C(C)=O", "product": "[CH2]C(=O)N(C)CNC(C)=O + [H]", "bond_dissociation_enthalpy_kj_per_mol": 413}

Deprotonation enthalpy:

{"substituent": "nitro", "molecule": "CC(CC=O)C[N+](=O)[O-]", "product": "CC([CH-][N+](=O)[O-])CC=O", "deprotonation_enthalpy_kj_per_mol": 1460}
{"substituent": "formyl", "molecule": "CC(CC=O)CC=O", "product": "CC([CH-]C=O)CC=O", "deprotonation_enthalpy_kj_per_mol": 1484}
{"substituent": "acetyl", "molecule": "CC(=O)CC(C)CC=O", "product": "CC(=O)[CH-]C(C)CC=O", "deprotonation_enthalpy_kj_per_mol": 1500}
{"substituent": "carboxy", "molecule": "CC(CC=O)CC(=O)O", "product": "CC([CH-]C(=O)O)CC=O", "deprotonation_enthalpy_kj_per_mol": 1509}
{"substituent": "methylsulfonyl", "molecule": "CC(CC=O)CS(C)(=O)=O", "product": "CC([CH-]S(C)(=O)=O)CC=O", "deprotonation_enthalpy_kj_per_mol": 1514}
{"substituent": "methoxycarbonyl", "molecule": "COC(=O)CC(C)CC=O", "product": "COC(=O)[CH-]C(C)CC=O", "deprotonation_enthalpy_kj_per_mol": 1520}
{"substituent": "carbamoyl", "molecule": "CC(CC=O)CC(N)=O", "product": "CC([CH-]C(N)=O)CC=O", "deprotonation_enthalpy_kj_per_mol": 1532}
{"substituent": "cyano", "molecule": "CC(CC#N)CC=O", "product": "CC([CH-]C#N)CC=O", "deprotonation_enthalpy_kj_per_mol": 1542}

{"substituent": "carboxy", "molecule": "CC(=O)Oc1cccc(C(=O)NCC(=O)O)c1", "product": "CC(=O)Oc1cccc(C(=O)[N-]CC(=O)O)c1", "deprotonation_enthalpy_kj_per_mol": 1388}
{"substituent": "methylsulfonyl", "molecule": "CC(=O)Oc1cccc(C(=O)NCS(C)(=O)=O)c1", "product": "CC(=O)Oc1cccc(C(=O)[N-]CS(C)(=O)=O)c1", "deprotonation_enthalpy_kj_per_mol": 1399}
{"substituent": "nitro", "molecule": "CC(=O)Oc1cccc(C(=O)NC[N+](=O)[O-])c1", "product": "CC(=O)Oc1cccc(C(=O)[N-]C[N+](=O)[O-])c1", "deprotonation_enthalpy_kj_per_mol": 1408}
{"substituent": "carbamoyl", "molecule": "CC(=O)Oc1cccc(C(=O)NCC(N)=O)c1", "product": "CC(=O)Oc1cccc(C(=O)[N-]CC(N)=O)c1", "deprotonation_enthalpy_kj_per_mol": 1417}
{"substituent": "trifluoromethyl", "molecule": "CC(=O)Oc1cccc(C(=O)NCC(F)(F)F)c1", "product": "CC(=O)Oc1cccc(C(=O)[N-]CC(F)(F)F)c1", "deprotonation_enthalpy_kj_per_mol": 1418}
{"substituent": "chloro", "molecule": "CC(=O)Oc1cccc(C(=O)NCCl)c1", "product": "CC(=O)Oc1cccc(C(=O)[N-]CCl)c1", "deprotonation_enthalpy_kj_per_mol": 1424}
{"substituent": "hydroxymethyl", "molecule": "CC(=O)Oc1cccc(C(=O)NCCO)c1", "product": "CC(=O)Oc1cccc(C(=O)[N-]CCO)c1", "deprotonation_enthalpy_kj_per_mol": 1430}
{"substituent": "formyl", "molecule": "CC(=O)Oc1cccc(C(=O)NCC=O)c1", "product": "CC(=O)Oc1cccc(C(=O)[N-]CC=O)c1", "deprotonation_enthalpy_kj_per_mol": 1431}
{"substituent": "mercapto", "molecule": "CC(=O)Oc1cccc(C(=O)NCS)c1", "product": "CC(=O)Oc1cccc(C(=O)[N-]CS)c1", "deprotonation_enthalpy_kj_per_mol": 1435}
{"substituent": "acetyl", "molecule": "CC(=O)CNC(=O)c1cccc(OC(C)=O)c1", "product": "CC(=O)C[N-]C(=O)c1cccc(OC(C)=O)c1", "deprotonation_enthalpy_kj_per_mol": 1437}
{"substituent": "methylthio", "molecule": "CSCNC(=O)c1cccc(OC(C)=O)c1", "product": "CSC[N-]C(=O)c1cccc(OC(C)=O)c1", "deprotonation_enthalpy_kj_per_mol": 1440}
{"substituent": "ethynyl", "molecule": "C#CCNC(=O)c1cccc(OC(C)=O)c1", "product": "C#CC[N-]C(=O)c1cccc(OC(C)=O)c1", "deprotonation_enthalpy_kj_per_mol": 1441}
{"substituent": "acetoxy", "molecule": "CC(=O)OCNC(=O)c1cccc(OC(C)=O)c1", "product": "CC(=O)OC[N-]C(=O)c1cccc(OC(C)=O)c1", "deprotonation_enthalpy_kj_per_mol": 1443}
{"substituent": "methoxycarbonyl", "molecule": "COC(=O)CNC(=O)c1cccc(OC(C)=O)c1", "product": "COC(=O)C[N-]C(=O)c1cccc(OC(C)=O)c1", "deprotonation_enthalpy_kj_per_mol": 1451}
{"substituent": "methoxy", "molecule": "COCNC(=O)c1cccc(OC(C)=O)c1", "product": "COC[N-]C(=O)c1cccc(OC(C)=O)c1", "deprotonation_enthalpy_kj_per_mol": 1454}
{"substituent": "vinyl", "molecule": "C=CCNC(=O)c1cccc(OC(C)=O)c1", "product": "C=CC[N-]C(=O)c1cccc(OC(C)=O)c1", "deprotonation_enthalpy_kj_per_mol": 1455}
{"substituent": "amino", "molecule": "CC(=O)Oc1cccc(C(=O)NCN)c1", "product": "CC(=O)Oc1cccc(C(=O)[N-]CN)c1", "deprotonation_enthalpy_kj_per_mol": 1456}
{"substituent": "dimethylamino", "molecule": "CC(=O)Oc1cccc(C(=O)NCN(C)C)c1", "product": "CC(=O)Oc1cccc(C(=O)[N-]CN(C)C)c1", "deprotonation_enthalpy_kj_per_mol": 1458}
{"substituent": "isopropyl", "molecule": "CC(=O)Oc1cccc(C(=O)NCC(C)C)c1", "product": "CC(=O)Oc1cccc(C(=O)[N-]CC(C)C)c1", "deprotonation_enthalpy_kj_per_mol": 1464}
{"substituent": "methyl", "molecule": "CCNC(=O)c1cccc(OC(C)=O)c1", "product": "CC[N-]C(=O)c1cccc(OC(C)=O)c1", "deprotonation_enthalpy_kj_per_mol": 1465}